## Computed conformers (isolated molecules, atoms numbered as in the SMILES, hydrogens last, from a machine-learned potential, ±0.004 eV)

### CS(=O)(=O)[C@]12CCCCC[C@@H]1CC[C@H]2/C(F)=C\c1nc[nH]n1

{"conformer": "1", "shape": "C1-S2-C5-C6 -49°; C13-C14-C15-F16 52°; C15-C17-C18-N19 -7°", "relative_energy_ev": 0.000}
{"conformer": "2", "shape": "C1-S2-C5-C6 -49°; C13-C14-C15-F16 52°; C15-C17-C18-N19 172°", "relative_energy_ev": 0.046}
{"conformer": "3", "shape": "C1-S2-C5-C6 -51°; C13-C14-C15-F16 43°; C15-C17-C18-N19 173°", "relative_energy_ev": 0.107}
{"conformer": "4", "shape": "C1-S2-C5-C6 -57°; C13-C14-C15-F16 -136°; C15-C17-C18-N19 18°", "relative_energy_ev": 0.168}

### CS(=O)(=O)[C@]12CCCCC[C@H]1CCNC2

{"conformer": "1", "shape": "C1-S2-C5-C6 -46°; S2 on C5 axial; C6 on C5 equatorial; C10 on C11 axial; hydrogen bond N14-H···O4 2.20 Å", "relative_energy_ev": 0.000}
{"conformer": "2", "shape": "C1-S2-C5-C6 63°; S2 on C5 axial; C6 on C5 equatorial; C10 on C11 axial", "relative_energy_ev": 0.043}
{"conformer": "3", "shape": "C1-S2-C5-C6 -50°; hydrogen bond N14-H···O3 2.19 Å", "relative_energy_ev": 0.073}
{"conformer": "4", "shape": "C1-S2-C5-C6 72°; hydrogen bond N14-H···O3 2.21 Å", "relative_energy_ev": 0.109}
{"conformer": "5", "shape": "C1-S2-C5-C6 -49°; S2 on C5 axial; C6 on C5 equatorial; C10 on C11 axial; hydrogen bond N14-H···O4 2.21 Å", "relative_energy_ev": 0.122}